## Geometry, calculated (gas phase, Å, at the energy minimum)

38
C12H26
H -3.413 0.016 -0.906
C -0.827 -0.962 -1.471
H 2.119 2.941 2.809
C 0.822 0.955 1.477
C 1.975 -0.481 3.198
H -2.791 0.542 -3.905
H 1.047 -0.530 3.770
H -1.494 0.179 0.238
C 2.058 1.997 3.354
H 3.395 1.733 0.957
H -2.906 -1.932 -4.038
H 2.025 -1.360 2.555
H 4.207 0.820 2.231
C -2.051 -1.989 -3.363
H -1.033 0.544 -3.746
C -1.970 0.487 -3.189
C -3.343 -0.837 -1.580
C -0.624 0.122 -0.420
H -2.035 1.363 -2.543
H -0.531 1.099 -0.901
C 0.619 -0.129 0.426
H -4.208 -0.808 -2.244
H -1.143 -1.996 -3.966
H -3.408 -1.748 -0.982
H 2.808 -0.537 3.901
H 1.149 2.014 3.958
H 0.068 -1.010 -2.100
H -2.107 -2.937 -2.825
C 2.048 0.813 2.389
H 1.489 -0.183 -0.233
H -0.898 -1.931 -0.965
H 0.884 1.925 0.971
C -2.048 -0.812 -2.389
H 2.912 1.940 4.030
H 3.409 -0.033 0.913
C 3.338 0.832 1.571
H -0.071 0.999 2.110
H 0.529 -1.107 0.906
SMILES: CC(C)(C)CCCCC(C)(C)C

24
C6H11F3O4
O 1.552 0.214 -2.037
H 1.190 1.237 2.325
O -0.748 0.403 -2.308
F -0.183 -0.585 -4.225
H -0.495 0.317 3.890
O -0.884 -1.321 2.672
C -1.163 -0.295 -3.373
H -0.930 0.059 0.154
H -0.403 2.119 -0.611
C 0.335 -0.186 -1.539
C -0.486 0.037 2.835
C 1.066 -0.334 0.855
F -1.722 -1.462 -3.020
O 0.300 1.714 -0.096
H 2.084 -0.156 0.509
H -1.175 0.703 2.306
H 1.696 1.113 -1.717
H 0.272 -1.269 -1.616
C 0.098 0.303 -0.119
H 1.606 -0.364 2.924
H 0.895 -1.411 0.839
F -2.077 0.421 -4.008
C 0.915 0.183 2.282
H -1.743 -1.438 3.079
SMILES: OCCC[C@@H](O)[C@H](O)OC(F)(F)F

11
C3H2N2O4
C 0.022 -0.047 -0.323
N -0.442 1.110 -0.711
O 0.869 -2.166 -0.957
O 0.302 -0.690 -2.558
O -0.545 1.306 2.688
H -0.260 0.595 3.274
C 0.448 -1.094 -1.291
O -0.712 1.759 0.506
C -0.370 0.892 1.452
H 0.597 -1.425 -3.111
N 0.091 -0.241 1.032
SMILES: O=C(O)c1noc(O)n1

23
C11H10O2
C 0.069 2.325 -0.587
C 1.731 0.767 -1.366
H 1.843 2.889 -1.650
H 2.011 -1.889 -1.915
C 1.536 -1.667 -0.966
C 1.011 -0.301 -0.826
C 1.483 -2.650 -0.049
H -3.703 0.837 1.597
C -2.807 0.434 1.137
H -0.313 3.329 -0.479
O 0.821 -3.424 2.078
H -2.242 -0.137 1.874
H -0.804 -0.866 0.160
C -1.983 1.577 0.602
H 2.665 0.573 -1.877
H 0.877 -1.452 1.690
C -0.210 -0.038 -0.199
H 1.853 -3.637 -0.293
O -2.356 2.726 0.711
C 1.013 -2.486 1.334
H -3.083 -0.248 0.333
C 1.268 2.072 -1.238
C -0.681 1.267 -0.072
SMILES: CC(=O)c1cccc(/C=C\C=O)c1

25
C8H13NO3
N -1.296 -3.291 -0.356
H -2.162 -1.666 -2.255
O 0.447 2.882 1.333
H -0.736 -2.656 0.199
O 1.378 1.087 -0.438
H -1.794 0.181 -0.698
C -0.491 2.035 0.701
H -1.425 -4.024 -2.291
H -0.863 -1.952 -3.425
H -1.158 2.683 0.134
C 2.280 3.177 2.766
O 0.991 1.144 2.651
H 2.786 2.718 3.607
C 0.183 1.059 -0.247
C -1.104 -1.907 -2.361
H -1.074 1.476 1.434
C -0.733 0.097 -0.903
C 1.198 2.268 2.277
H 0.809 -0.905 -1.860
H 2.985 3.345 1.954
H -1.180 -4.211 0.047
H 0.213 -3.535 -1.868
C -0.847 -3.281 -1.744
H 1.861 4.139 3.050
C -0.266 -0.861 -1.708
SMILES: CC(=O)OCC(=O)/C=C/CCN

19
C8H10S
H -0.018 -1.453 1.722
H 1.804 -2.209 0.335
H -2.738 1.106 2.068
C -0.556 0.346 0.561
H -0.633 1.952 -0.952
C 1.262 -1.309 0.074
C 0.259 -0.883 0.843
C 1.729 -0.579 -1.142
H -0.467 1.030 1.412
S 3.505 -0.139 -0.987
C -0.091 1.055 -0.678
C -2.969 0.434 1.252
H -4.001 0.142 1.124
C 0.912 0.632 -1.450
H 1.742 -1.252 -2.003
H 1.192 1.191 -2.333
H 3.348 0.642 0.089
H -2.264 -0.690 -0.373
C -2.015 -0.016 0.439
SMILES: C=C[C@H]1C=C[C@H](S)C=C1